Proton affinity by substituent, computed (isolated molecules, 298.15 K, machine-learned potential, ±2 kJ/mol)

| substituent | molecule | product | proton affinity (kJ/mol) |
| --- | --- | --- | --- |
| fluoro | Fc1cc(C2CC2)n[nH]1 | Fc1cc(C2CC2)[nH+][nH]1 | 905.3 |
| methoxycarbonyl | COC(=O)c1cc(C2CC2)n[nH]1 | COC(=O)c1cc(C2CC2)[nH+][nH]1 | 912.5 |
| ethynyl | C#Cc1cc(C2CC2)n[nH]1 | C#Cc1cc(C2CC2)[nH+][nH]1 | 916.3 |
| methylthio | CSc1cc(C2CC2)n[nH]1 | CSc1cc(C2CC2)[nH+][nH]1 | 936.4 |
| methoxy | COc1cc(C2CC2)n[nH]1 | COc1cc(C2CC2)[nH+][nH]1 | 948.4 |
| tert-butyl | CC(C)(C)c1cc(C2CC2)n[nH]1 | CC(C)(C)c1cc(C2CC2)[nH+][nH]1 | 954.0 |
| benzyl | c1ccc(Cc2cc(C3CC3)n[nH]2)cc1 | c1ccc(Cc2cc(C3CC3)[nH+][nH]2)cc1 | 957.9 |
| dimethylamino | CN(C)c1cc(C2CC2)n[nH]1 | CN(C)c1cc(C2CC2)[nH+][nH]1 | 980.0 |